**Isomers of C16H23N3OS2Si, computed (isolated molecules, 298.15 K, machine-learned potential, ±0.3 kcal/mol)**

{"isomer": "C#C[C@H]1C[C@](/C=C\\c2nnno2)([Si](C)(C)C)C[C@@H]2CSCS[C@@H]21", "relative_enthalpy_kcal_per_mol": 7.2}
{"isomer": "C#C[C@H]1C[C@](/C=C\\c2nnno2)([Si](C)(C)C)C[C@H]2CSCS[C@@H]21", "relative_enthalpy_kcal_per_mol": 4.2}
{"isomer": "C#C[C@H]1C[C@@](/C=C/c2nnno2)([Si](C)(C)C)C[C@H]2CSCS[C@H]21", "relative_enthalpy_kcal_per_mol": 0.3}
{"isomer": "C#C[C@H]1C[C@](/C=C/c2nnno2)([Si](C)(C)C)C[C@H]2CSCS[C@H]21", "relative_enthalpy_kcal_per_mol": 0.0}